**Conformers, computed (gas phase, atoms numbered as in the SMILES, hydrogens last, from a machine-learned potential, ±0.004 eV)**

Cc1ccc(CC(O)(O)[S@](C)=O)cc1

conformer,shape,ΔE (eV)
1,C4-C5-C6-C7 76°; C5-C6-C7-O8 -64°; C6-C7-O8-H22 -157°; C6-C7-O9-H23 -148°; C6-C7-S10-C11 -95°; hydrogen bond O9-H···O12 1.87 Å,0.000
2,C4-C5-C6-C7 -62°; C5-C6-C7-O8 -165°; C6-C7-O8-H22 161°; C6-C7-O9-H23 179°; C6-C7-S10-C11 -57°; hydrogen bond O8-H···O12 1.99 Å,0.011
3,C4-C5-C6-C7 -96°; C5-C6-C7-O8 57°; C6-C7-O8-H22 -44°; C6-C7-O9-H23 -86°; C6-C7-S10-C11 -167°; hydrogen bond O9-H···O12 1.95 Å,0.042
4,C4-C5-C6-C7 -82°; C5-C6-C7-O8 72°; C6-C7-O8-H22 160°; C6-C7-O9-H23 66°; C6-C7-S10-C11 -46°; hydrogen bond O8-H···O12 1.96 Å,0.056

C#CCC(=O)O[C@H](C)CB(O)O

conformer,shape,ΔE (eV)
1,C2-C3-C4-O5 -137°; C3-C4-O6-C7 180°; C4-O6-C7-C8 -78°; O6-C7-C9-B10 -59°; C7-C9-B10-O11 -136°,0.000
2,C2-C3-C4-O5 -136°; C3-C4-O6-C7 -179°; C4-O6-C7-C8 -152°; O6-C7-C9-B10 59°; C7-C9-B10-O11 142°,0.000
3,C2-C3-C4-O5 105°; C3-C4-O6-C7 177°; C4-O6-C7-C8 -156°; O6-C7-C9-B10 -69°; C7-C9-B10-O11 -82°,0.230
4,C2-C3-C4-O5 -149°; C3-C4-O6-C7 -174°; C4-O6-C7-C8 -164°; O6-C7-C9-B10 35°; C7-C9-B10-O11 -99°,0.261

C=C(C)c1cccc(CCl)c1

conformer,shape,ΔE (eV)
1,C1-C2-C4-C5 -28°; C7-C8-C9-Cl10 -95°,0.000
2,C1-C2-C4-C5 151°; C7-C8-C9-Cl10 -93°,0.001

CC(C)(C)N(Cn1nnnc1OCN)[C@]1(C)CCCN[C@H]1O

conformer,shape,ΔE (eV)
1,C1-C2-N5-C6 72°; C2-N5-C6-N7 -79°; N5-C6-N7-N8 -65°; N10-C11-O12-C13 3°; C11-O12-C13-N14 -68°; N5 on C15 equatorial; C16 on C15 axial; O22 on C21 equatorial,0.000
2,C1-C2-N5-C6 61°; C2-N5-C6-N7 122°; N5-C6-N7-N8 -33°; N10-C11-O12-C13 4°; C11-O12-C13-N14 -69°; N5 on C15 equatorial; C16 on C15 axial; O22 on C21 equatorial,0.017
3,C1-C2-N5-C6 29°; C2-N5-C6-N7 72°; N5-C6-N7-N8 53°; N10-C11-O12-C13 0°; C11-O12-C13-N14 180°,0.142
4,C1-C2-N5-C6 -71°; C2-N5-C6-N7 -144°; N5-C6-N7-N8 -118°; N10-C11-O12-C13 9°; C11-O12-C13-N14 -69°; N5 on C15 equatorial; C16 on C15 axial; O22 on C21 equatorial; hydrogen bond O22-H···N5 2.22 Å,0.148
5,C1-C2-N5-C6 59°; C2-N5-C6-N7 125°; N5-C6-N7-N8 -45°; N10-C11-O12-C13 2°; C11-O12-C13-N14 177°; N5 on C15 equatorial; C16 on C15 axial; O22 on C21 equatorial; hydrogen bond O22-H···N5 2.28 Å,0.233